Reaction enthalpies from bond strengths, calculated (gas phase, 298.15 K, bond dissociation enthalpies in kJ/mol, machine-learned potential, ±1.9 kJ/mol):

NCc1cnc(S)nc1 + C → CCN + Sc1ncccn1; broken C-C in NCc1cnc(S)nc1 409.7, C-H in C 438.0; formed C-C in CCN 345.1, C-H in Sc1ncccn1 482.1; ΔH 847.7 - 827.2 = 20.5 kJ/mol

NC(=O)O + BrBr → O=C(O)NBr + Br; broken N-H in NC(=O)O 475.7, Br-Br in BrBr 192.5; formed N-Br in O=C(O)NBr 224.5, H-Br in Br 364.7; ΔH 668.2 - 589.2 = 79.0 kJ/mol

O=[N+]([O-])OCCS + Br → O=[N+]([O-])OCCBr + S; broken C-S in O=[N+]([O-])OCCS 313.6, Br-H in Br 364.7; formed C-Br in O=[N+]([O-])OCCBr 292.9, S-H in S 380.5; ΔH 678.3 - 673.4 = 4.9 kJ/mol

C=COC(Br)C=C + Br → BrBr + C=CCOC=C; broken Br-C in C=COC(Br)C=C 228.5, Br-H in Br 364.7; formed Br-Br in BrBr 192.5, C-H in C=CCOC=C 346.7; ΔH 593.2 - 539.2 = 54.0 kJ/mol

C=Cc1cnc(C(C)(C)C)nc1 + Br → CC(C)(C)c1ncc(Br)cn1 + C=C; broken C-C in C=Cc1cnc(C(C)(C)C)nc1 490.8, Br-H in Br 364.7; formed C-Br in CC(C)(C)c1ncc(Br)cn1 343.8, C-H in C=C 462.1; ΔH 855.5 - 805.9 = 49.6 kJ/mol